Computed positions (bohr), a molecule relaxed and distorted. Atoms in the order of the SMILES, hydrogens last

## CC(C)(C)[C@@H](NC(F)(F)F)C(=O)O

Relaxed:
atom x y z
C1 3.033 -2.650 0.707
C2 1.034 -0.679 1.383
C3 -0.708 -1.756 3.415
C4 2.323 1.706 2.372
C5 -0.613 -0.078 -0.963
N6 -2.409 1.939 -0.404
C7 -4.717 1.748 -1.670
F8 -4.519 1.468 -4.206
F9 -6.023 -0.256 -0.865
F10 -6.087 3.818 -1.273
C11 0.972 0.673 -3.234
O12 1.633 2.806 -3.670
O13 1.575 -1.299 -4.709
H14 4.435 -1.907 -0.605
H15 2.184 -4.323 -0.144
H16 4.019 -3.230 2.419
H17 -2.207 -0.428 3.880
H18 0.376 -2.147 5.123
H19 -1.570 -3.521 2.784
H20 3.544 2.561 0.950
H21 0.938 3.105 2.974
H22 3.481 1.225 4.006
H23 -1.659 -1.784 -1.447
H24 -1.630 3.652 -0.754
H25 2.589 -0.640 -6.076

0.1987 hartree higher:
atom x y z
C1 2.863 -2.581 0.631
C2 1.272 -0.878 1.458
C3 -0.750 -1.857 3.641
C4 2.340 1.511 2.159
C5 -0.667 0.020 -0.977
N6 -2.496 1.993 -0.199
C7 -4.804 1.616 -1.637
F8 -4.310 1.603 -4.254
F9 -5.808 -0.404 -0.624
F10 -5.786 3.723 -1.184
C11 0.916 0.831 -2.988
O12 1.643 2.702 -3.596
O13 1.882 -1.555 -4.813
H14 4.391 -1.785 -0.390
H15 2.345 -4.396 -0.199
H16 3.788 -3.191 2.586
H17 -2.111 -0.490 3.877
H18 0.350 -2.018 5.188
H19 -1.465 -3.305 2.596
H20 3.583 2.448 0.956
H21 1.147 3.103 3.115
H22 3.613 1.204 3.841
H23 -1.615 -1.818 -1.468
H24 -1.618 3.736 -0.752
H25 2.566 -0.777 -6.148